Distorted molecules, calculated positions (Å) and forces (eV/Å, ±0.009). Atoms in the order of the SMILES, hydrogens last

# C#C/C=N\C(=O)Cc1ccncc1

Energy above the relaxed shape: 4.425 eV

{"atoms": ["C", "C", "C", "N", "C", "O", "C", "C", "C", "C", "N", "C", "C", "H", "H", "H", "H", "H", "H", "H", "H"],
 "positions": [[1.18, -0.623, 2.253], [1.866, -0.338, 1.296], [2.53, -0.001, 0.18], [2.31, 1.07, -0.785], [1.131, 1.867, -0.656], [1.296, 2.653, 0.165], [-0.032, 1.387, -1.481], [-0.81, 0.209, -0.841], [-0.513, -1.103, -1.042], [-1.243, -2.141, -0.251], [-2.006, -1.703, 0.762], [-2.156, -0.4, 1.013], [-1.585, 0.473, 0.325], [0.6, -0.722, 3.157], [3.445, -0.371, 0.02], [0.224, 0.831, -2.425], [-0.564, 2.241, -1.701], [0.048, -1.481, -1.821], [-1.195, -3.016, -0.352], [-2.78, -0.254, 1.752], [-1.886, 1.57, 0.537]],
 "forces": [[-0.234, 0.201, 0.656], [-2.324, -0.444, 1.971], [-1.369, 6.42, -5.573], [0.663, -5.313, 2.464], [1.907, -6.151, -1.889], [-1.589, 5.556, 3.475], [0.216, -3.018, -0.979], [0.844, 1.557, 2.412], [-2.501, -2.428, 1.341], [-0.449, 16.461, 2.192], [0.35, -2.927, -0.807], [-0.224, -6.163, 0.302], [1.909, 8.416, -4.421], [0.313, -0.157, -0.503], [3.235, -1.627, -0.609], [0.753, 1.427, 0.539], [-1.92, 1.526, -0.516], [1.429, -0.303, -1.607], [1.012, -12.639, -1.86], [-2.942, 1.289, 3.764], [0.918, -1.683, -0.351]]}

# C=C[C@H](CO)C[C@@H]([SiH3])C=C

Energy above the relaxed shape: 1.463 eV

{"atoms": ["C", "C", "C", "C", "O", "C", "C", "Si", "C", "C", "H", "H", "H", "H", "H", "H", "H", "H", "H", "H", "H", "H", "H", "H", "H", "H"],
 "positions": [[-1.741, 2.269, 0.529], [-1.092, 1.314, 1.078], [-0.922, -0.132, 0.527], [-1.783, -1.089, 1.398], [-3.191, -0.67, 1.423], [0.545, -0.616, 0.485], [1.319, 0.253, -0.425], [3.128, -0.299, -0.252], [1.006, 0.108, -1.912], [0.309, -0.834, -2.411], [-2.201, 2.097, -0.529], [-1.834, 3.324, 0.854], [-0.657, 1.483, 2.076], [-1.416, -0.166, -0.482], [-1.386, -1.114, 2.444], [-1.68, -2.058, 1.063], [-3.255, 0.218, 1.604], [0.465, -1.699, 0.269], [0.811, -0.518, 1.444], [1.283, 1.281, -0.201], [3.356, -1.687, -0.506], [3.629, -0.016, 1.186], [3.97, 0.524, -1.191], [1.402, 0.85, -2.577], [0.137, -0.936, -3.556], [-0.075, -1.752, -1.822]],
 "forces": [[-2.604, 2.898, -4.248], [2.27, -3.449, 1.983], [-1.948, 0.496, -0.068], [-0.423, 3.466, 1.645], [1.4, -4.266, -0.874], [-3.826, -0.197, -2.309], [2.068, -1.764, -2.042], [0.78, 1.924, 0.8], [1.509, 2.341, 2.295], [-2.792, -5.142, -3.077], [0.764, 0.28, 1.94], [0.119, -1.01, 0.25], [0.023, -0.145, -0.359], [0.66, 0.147, 0.733], [-0.266, 0.245, -0.566], [-0.463, -2.05, -1.054], [0.21, 3.04, 0.614], [0.676, 0.547, -0.29], [1.725, 0.214, 3.616], [-0.224, 1.24, 0.696], [-0.111, -0.911, -0.25], [-0.389, -0.186, -0.932], [-0.184, -0.324, 0.272], [0.193, 0.461, -0.041], [0.319, 0.314, 2.167], [0.514, 1.834, -0.904]]}

# C#CCC(=C)/C=C/CN

Energy above the relaxed shape: 0.575 eV

{"atoms": ["C", "C", "C", "C", "C", "C", "C", "C", "N", "H", "H", "H", "H", "H", "H", "H", "H", "H", "H", "H"],
 "positions": [[4.163, 0.664, -1.13], [2.909, 0.609, -0.99], [1.486, 0.578, -0.762], [1.073, -0.161, 0.517], [1.936, -0.584, 1.397], [-0.391, -0.184, 0.787], [-1.342, 0.215, -0.017], [-2.777, 0.104, 0.331], [-3.432, -0.594, -0.819], [5.143, 0.714, -1.297], [1.067, 1.58, -0.816], [1.036, 0.027, -1.621], [1.599, -1.074, 2.295], [3.013, -0.541, 1.24], [-0.619, -0.71, 1.719], [-1.115, 0.748, -0.973], [-3.246, 1.12, 0.348], [-2.885, -0.383, 1.252], [-4.476, -0.673, -0.663], [-3.107, -1.563, -0.855]],
 "forces": [[-8.165, -0.38, 1.03], [5.549, 0.471, -0.5], [-0.629, -1.291, -0.473], [-1.812, 2.065, -1.56], [1.58, -1.027, 1.155], [2.219, -1.479, 1.022], [-0.636, 1.551, -1.391], [-0.749, 1.024, -2.544], [-1.547, -0.407, 0.685], [3.205, 0.135, -0.526], [-0.03, 0.102, 0.25], [0.125, 0.336, 0.453], [-0.079, -0.021, 0.201], [-0.317, 0.09, -0.041], [-0.231, 0.272, -0.202], [-0.216, -0.651, 0.824], [0.384, -0.775, 0.268], [-0.315, -0.623, 1.467], [1.677, 0.237, -0.16], [-0.013, 0.369, 0.041]]}